Computed conformers (gas phase, atoms numbered as in the SMILES, hydrogens last, ±0.4 kJ/mol)

CC(=O)Oc1ccc(Cc2ccccc2)[nH]1:

conformer	shape	relative energy (kJ/mol)
1	C1-C2-O4-C5 180°; C2-O4-C5-C6 -176°; C7-C8-C9-C10 131°; C8-C9-C10-C11 108°; hydrogen bond N16-H···O3 2.05 Å	0.00
2	C1-C2-O4-C5 178°; C2-O4-C5-C6 -180°; C7-C8-C9-C10 129°; C8-C9-C10-C11 111°; hydrogen bond N16-H···O3 2.04 Å	0.05
3	C1-C2-O4-C5 -179°; C2-O4-C5-C6 177°; C7-C8-C9-C10 128°; C8-C9-C10-C11 109°; hydrogen bond N16-H···O3 2.05 Å	0.07
4	C1-C2-O4-C5 -180°; C2-O4-C5-C6 -179°; C7-C8-C9-C10 1°; C8-C9-C10-C11 -90°; hydrogen bond N16-H···O3 2.03 Å	2.51

CC(C)(C)c1cccc(C(F)(F)C(F)F)c1C=O:

conformer	shape	relative energy (kJ/mol)
1	C1-C2-C5-C6 -9°; C8-C9-C10-F11 -143°; C9-C10-C13-F14 -174°; C9-C16-C17-O18 57°	0.00
2	C1-C2-C5-C6 134°; C8-C9-C10-F11 153°; C9-C10-C13-F14 59°; C9-C16-C17-O18 110°	4.46
3	C1-C2-C5-C6 104°; C8-C9-C10-F11 -34°; C9-C10-C13-F14 60°; C9-C16-C17-O18 -111°	9.18

CS(=O)(=O)c1ccccc1OC(=O)c1ccncn1:

conformer	shape	relative energy (kJ/mol)
1	C1-S2-C5-C6 116°; C9-C10-O11-C12 88°; C10-O11-C12-O13 -16°; O11-C12-C14-C15 179°	0.00
2	C1-S2-C5-C6 82°; C9-C10-O11-C12 -112°; C10-O11-C12-O13 8°; O11-C12-C14-C15 32°	7.66
3	C1-S2-C5-C6 -80°; C9-C10-O11-C12 115°; C10-O11-C12-O13 -7°; O11-C12-C14-C15 -175°	9.04